Computed geometry and vibrations (isolated molecules, Å, at the energy minimum)

**C=CO[C@H](/C=C/C=O)[S@@](C)=O, C7H10O3S**

21
C=CO[C@H](/C=C/C=O)[S@@](C)=O
C -0.7104 -1.2839 2.5204
C 0.4607 -0.7080 2.2667
O 0.7423 0.2050 1.2872
C -0.3440 0.7305 0.5717
C -0.7658 -0.0610 -0.6118
C -0.1988 -1.2084 -0.9982
C -0.6753 -1.8874 -2.2107
O -0.2074 -2.9211 -2.6313
S 0.1720 2.4369 0.0573
C 1.5733 1.9451 -0.9463
O -0.8905 2.9022 -0.8637
H -1.6022 -1.1030 1.9410
H -0.7687 -1.9813 3.3399
H 1.3538 -0.9214 2.8337
H -1.1941 0.9272 1.2326
H -1.5668 0.3798 -1.1956
H 0.6070 -1.6722 -0.4452
H -1.5081 -1.3843 -2.7339
H 2.2906 1.4210 -0.3186
H 2.0043 2.8660 -1.3303
H 1.2279 1.3182 -1.7648

Frequencies (harmonic, cm-1): 51, 63, 74, 117, 137, 150, 162, 191, 210, 241, 298, 304, 335, 349, 441, 548, 584, 652, 691, 708, 781, 852, 865, 907, 954, 980, 982, 997, 1007, 1023, 1111, 1116, 1148, 1227, 1241, 1254, 1312, 1330, 1357, 1366, 1417, 1443, 1456, 1466, 1680, 1689, 1752, 2933, 3034, 3052, 3162, 3164, 3165, 3180, 3198, 3223, 3275
Zero-point energy: 4.365 eV
Entropy at 298.15 K (vibrations below 60 cm^-1 counted as 60): 470.6 J/(mol K)
Rotational constants (GHz): 1.060, 0.690, 0.491

**C=CO[C@H](/C=C\C=O)[S@](C)=O, C7H10O3S**

21
C=CO[C@H](/C=C\C=O)[S@](C)=O
C 1.1462 2.2271 -0.9939
C 0.1773 1.6975 -1.7370
O -0.5102 0.5408 -1.5043
C -0.1830 -0.1521 -0.3229
C 1.0951 -0.9092 -0.4514
C 1.8378 -1.3905 0.5541
C 1.5667 -1.1806 1.9877
O 2.3062 -1.6121 2.8452
S -1.5617 -1.3636 -0.0685
C -2.8332 -0.1204 0.1672
O -1.2959 -1.9581 1.2616
H 1.5313 1.7705 -0.0963
H 1.5806 3.1592 -1.3166
H -0.1784 2.1586 -2.6460
H -0.2161 0.5101 0.5462
H 1.3841 -1.1119 -1.4759
H 2.7300 -1.9636 0.3379
H 0.6682 -0.6086 2.2564
H -2.5612 0.4937 1.0239
H -3.7547 -0.6592 0.3717
H -2.9291 0.4725 -0.7387

Frequencies (harmonic, cm-1): 42, 50, 71, 109, 152, 166, 174, 197, 207, 256, 297, 327, 350, 404, 438, 457, 577, 683, 690, 710, 717, 842, 856, 944, 951, 978, 986, 995, 1003, 1013, 1068, 1112, 1141, 1210, 1231, 1240, 1326, 1331, 1356, 1400, 1443, 1447, 1458, 1470, 1673, 1680, 1743, 2998, 3048, 3049, 3155, 3168, 3169, 3182, 3192, 3219, 3277
Zero-point energy: 4.366 eV
Entropy at 298.15 K (vibrations below 60 cm^-1 counted as 60): 467.5 J/(mol K)
Rotational constants (GHz): 1.065, 0.805, 0.520

**C#Cc1c(F)ccc2c1CC2, C10H7F**

18
C#Cc1c(F)ccc2c1CC2
C -0.7428 0.1968 3.5333
C -0.2708 0.0319 2.4352
C 0.2621 -0.1509 1.1269
C 1.5386 -0.6836 0.9042
F 2.2733 -1.0315 1.9698
C 2.0924 -0.8740 -0.3544
C 1.3799 -0.5324 -1.5076
C 0.1165 -0.0050 -1.3079
C -0.4165 0.1762 -0.0417
C -1.7194 0.7450 -0.5589
C -1.1194 0.5430 -2.0000
H -1.1494 0.3403 4.5033
H 3.0861 -1.2932 -0.4101
H 1.8164 -0.6841 -2.4844
H -1.9128 1.7805 -0.2857
H -2.6022 0.1458 -0.3449
H -1.6621 -0.1695 -2.6180
H -0.9699 1.4646 -2.5589

Frequencies (harmonic, cm-1): 109, 114, 150, 195, 293, 314, 378, 387, 444, 526, 536, 575, 595, 629, 662, 662, 736, 769, 802, 836, 890, 955, 979, 1002, 1045, 1097, 1141, 1191, 1206, 1214, 1227, 1270, 1284, 1350, 1460, 1468, 1489, 1509, 1627, 1662, 2170, 3070, 3074, 3120, 3133, 3197, 3214, 3463
Zero-point energy: 3.671 eV
Entropy at 298.15 K (vibrations below 60 cm^-1 counted as 60): 388.8 J/(mol K)
Rotational constants (GHz): 1.664, 1.095, 0.666

**O=C(O)C[SiH2]CF, C3H7FO2Si**

14
O=C(O)C[SiH2]CF
O -1.8091 -0.6698 -0.8679
C -1.5873 -0.4125 0.2892
O -2.5180 0.1388 1.0955
C -0.2779 -0.6012 0.9760
Si 0.9619 0.6655 0.3377
C 1.4651 0.1741 -1.4074
F 2.1094 -1.0705 -1.3424
H -3.3063 0.2585 0.5507
H -0.3876 -0.5260 2.0548
H 0.1145 -1.5831 0.7123
H 2.1449 0.6732 1.2158
H 0.3391 2.0042 0.3058
H 0.5957 0.0650 -2.0562
H 2.1557 0.8839 -1.8638

Frequencies (harmonic, cm-1): 35, 50, 91, 130, 188, 279, 419, 508, 558, 609, 641, 670, 691, 760, 820, 858, 904, 925, 955, 1029, 1098, 1175, 1234, 1254, 1330, 1375, 1461, 1474, 1798, 2252, 2270, 3052, 3077, 3112, 3148, 3768
Zero-point energy: 2.727 eV
Entropy at 298.15 K (vibrations below 60 cm^-1 counted as 60): 389.3 J/(mol K)
Rotational constants (GHz): 3.847, 1.214, 1.055